Acidities (calculated, isolated molecules, 298.15 K, ±0.5 kcal/mol)

O=CNCC(=O)O

ion formed       atom  deprotonation enthalpy (kcal/mol)
O=CNCC(=O)[O-]   O     330.6
O=C[N-]CC(=O)O   N     337.9
O=CN[CH-]C(=O)O  C     355.3

C#CC(N)C(=O)O

ion formed        atom  deprotonation enthalpy (kcal/mol)
C#CC(N)C(=O)[O-]  O     335.0
C#C[C-](N)C(=O)O  C     348.7
[C-]#CC(N)C(=O)O  C     358.5

C#CC(N[N+](=O)[O-])C(=O)O

ion formed                    atom  deprotonation enthalpy (kcal/mol)
C#CC(N[N+](=O)[O-])C(=O)[O-]  O     320.0
C#CC([N-][N+](=O)[O-])C(=O)O  N     320.4
C#C[C-](N[N+](=O)[O-])C(=O)O  C     332.1
[C-]#CC(N[N+](=O)[O-])C(=O)O  C     357.3

C#CCC(NC(C)C)C(=O)O

ion formed              atom  deprotonation enthalpy (kcal/mol)
C#CCC(NC(C)C)C(=O)[O-]  O     336.6
C#CC[C-](NC(C)C)C(=O)O  C     362.3
[C-]#CCC(NC(C)C)C(=O)O  C     362.3